Computed conformers (gas phase, atoms numbered as in the SMILES, hydrogens last, ±0.4 kJ/mol)

O=C(N[C@]12CCCC[C@H]1CCN2)n1cc(Br)nn1:

conformer,shape,ΔE (kJ/mol)
1,O1-C2-N3-C4 -1°; C2-N3-C4-C5 -74°; O1-C2-N13-C14 0°; N3 on C4 equatorial; N12 on C4 axial; C10 on C9 equatorial; hydrogen bond N12-H···O1 2.27 Å,0.0
2,O1-C2-N3-C4 7°; C2-N3-C4-C5 -70°; O1-C2-N13-C14 1°; N3 on C4 axial; N12 on C4 equatorial; C10 on C9 axial,10.7
3,O1-C2-N3-C4 1°; C2-N3-C4-C5 -174°; O1-C2-N13-C14 1°; N3 on C4 axial; N12 on C4 equatorial; C10 on C9 axial; hydrogen bond N12-H···O1 2.25 Å,12.7
4,O1-C2-N3-C4 0°; C2-N3-C4-C5 -72°; O1-C2-N13-C14 1°,13.0
5,O1-C2-N3-C4 0°; C2-N3-C4-C5 -72°; O1-C2-N13-C14 1°; hydrogen bond N12-H···O1 2.28 Å,13.9

O=C(O)CC(=O)Br:

conformer,shape,ΔE (kJ/mol)
1,O1-C2-O3-H8 -3°; O1-C2-C4-C5 101°; C2-C4-C5-O6 -1°,0.0
2,O1-C2-O3-H8 2°; O1-C2-C4-C5 -138°; C2-C4-C5-O6 -119°,0.8
3,O1-C2-O3-H8 1°; O1-C2-C4-C5 16°; C2-C4-C5-O6 -108°,1.1
4,O1-C2-O3-H8 -1°; O1-C2-C4-C5 137°; C2-C4-C5-O6 -64°,6.2
5,O1-C2-O3-H8 180°; O1-C2-C4-C5 -180°; C2-C4-C5-O6 0°; hydrogen bond O3-H···O6 1.83 Å,7.7

CCCS(=O)(=O)NCS(C)(=O)=O:

conformer,shape,ΔE (kJ/mol)
1,C1-C2-C3-S4 180°; C2-C3-S4-O5 50°; C3-S4-N7-C8 116°; S4-N7-C8-S9 98°; N7-C8-S9-C10 -69°,0.0
2,C1-C2-C3-S4 178°; C2-C3-S4-O5 177°; C3-S4-N7-C8 119°; S4-N7-C8-S9 97°; N7-C8-S9-C10 -69°,0.8
3,C1-C2-C3-S4 180°; C2-C3-S4-O5 50°; C3-S4-N7-C8 -111°; S4-N7-C8-S9 -100°; N7-C8-S9-C10 70°,0.8
4,C1-C2-C3-S4 179°; C2-C3-S4-O5 -173°; C3-S4-N7-C8 -81°; S4-N7-C8-S9 102°; N7-C8-S9-C10 169°,3.8
5,C1-C2-C3-S4 -69°; C2-C3-S4-O5 76°; C3-S4-N7-C8 -122°; S4-N7-C8-S9 -95°; N7-C8-S9-C10 69°,4.1

CC(=O)N[C@H]1CCCO[C@H]1C[C@H](Br)Cc1c[nH]cc1O:

conformer,shape,ΔE (kJ/mol)
1,C1-C2-N4-C5 -178°; C2-N4-C5-C6 84°; O9-C10-C11-C12 -88°; C10-C11-C12-Br13 -173°; C11-C12-C14-C15 -169°; N4 on C5 axial; C11 on C10 equatorial,0.0
2,C1-C2-N4-C5 179°; C2-N4-C5-C6 85°; O9-C10-C11-C12 -88°; C10-C11-C12-Br13 -173°; C11-C12-C14-C15 -168°; N4 on C5 axial; C11 on C10 equatorial,0.1
3,C1-C2-N4-C5 -176°; C2-N4-C5-C6 82°; O9-C10-C11-C12 78°; C10-C11-C12-Br13 -65°; C11-C12-C14-C15 57°; N4 on C5 axial; C11 on C10 equatorial,4.5
4,C1-C2-N4-C5 -16°; C2-N4-C5-C6 126°; O9-C10-C11-C12 -143°; C10-C11-C12-Br13 -42°; C11-C12-C14-C15 63°; N4 on C5 axial; C11 on C10 equatorial,5.5
5,C1-C2-N4-C5 -179°; C2-N4-C5-C6 154°; O9-C10-C11-C12 -51°; C10-C11-C12-Br13 -66°; C11-C12-C14-C15 -174°; N4 on C5 equatorial; C11 on C10 axial,7.7

CC(=O)N[C@H]1CCCO[C@H]1C[C@@H](Br)Cc1c[nH]cc1O:

conformer,shape,ΔE (kJ/mol)
1,C1-C2-N4-C5 179°; C2-N4-C5-C6 127°; O9-C10-C11-C12 177°; C10-C11-C12-Br13 59°; C11-C12-C14-C15 -56°; N4 on C5 axial; C11 on C10 equatorial,0.0
2,C1-C2-N4-C5 -176°; C2-N4-C5-C6 82°; O9-C10-C11-C12 -83°; C10-C11-C12-Br13 -68°; C11-C12-C14-C15 175°; N4 on C5 axial; C11 on C10 equatorial,19.8
3,C1-C2-N4-C5 173°; C2-N4-C5-C6 132°; O9-C10-C11-C12 -67°; C10-C11-C12-Br13 88°; C11-C12-C14-C15 69°; N4 on C5 axial; C11 on C10 equatorial,20.6
4,C1-C2-N4-C5 180°; C2-N4-C5-C6 158°; O9-C10-C11-C12 -47°; C10-C11-C12-Br13 173°; C11-C12-C14-C15 178°; N4 on C5 equatorial; C11 on C10 axial,30.6
5,C1-C2-N4-C5 -178°; C2-N4-C5-C6 109°; O9-C10-C11-C12 -159°; C10-C11-C12-Br13 165°; C11-C12-C14-C15 171°; hydrogen bond O20-H···O3 1.93 Å,33.5

CC(=O)N[C@H]1CCCO[C@@H]1C[C@H](Br)Cc1c[nH]cc1O:

conformer,shape,ΔE (kJ/mol)
1,C1-C2-N4-C5 -175°; C2-N4-C5-C6 88°; O9-C10-C11-C12 42°; C10-C11-C12-Br13 -178°; C11-C12-C14-C15 -156°; N4 on C5 equatorial; C11 on C10 equatorial; hydrogen bond O20-H···O9 1.97 Å,0.0
2,C1-C2-N4-C5 -178°; C2-N4-C5-C6 133°; O9-C10-C11-C12 31°; C10-C11-C12-Br13 50°; C11-C12-C14-C15 -68°; N4 on C5 equatorial; C11 on C10 equatorial; hydrogen bond O20-H···O3 1.88 Å,0.8
3,C1-C2-N4-C5 4°; C2-N4-C5-C6 122°; O9-C10-C11-C12 -53°; C10-C11-C12-Br13 -155°; C11-C12-C14-C15 50°; N4 on C5 equatorial; C11 on C10 equatorial; hydrogen bond O20-H···O9 1.83 Å,4.5
4,C1-C2-N4-C5 12°; C2-N4-C5-C6 83°; O9-C10-C11-C12 77°; C10-C11-C12-Br13 -170°; C11-C12-C14-C15 29°; N4 on C5 equatorial; C11 on C10 equatorial,6.8
5,C1-C2-N4-C5 12°; C2-N4-C5-C6 -60°; O9-C10-C11-C12 159°; C10-C11-C12-Br13 -68°; C11-C12-C14-C15 -160°; N4 on C5 equatorial; C11 on C10 equatorial; hydrogen bond O20-H···O3 1.82 Å,9.6